Interaction energies (computed, isolated molecules, molecules kept rigid in the shapes that they have in contact, zero with the same shapes far apart, machine-learned potential, ±0.1 kcal/mol)

**FCCBr and CC#N, Br···C**

distance (Å): energy (kcal/mol)
3.18: -3.2
3.38: -5.0
3.58: -5.4
3.78: -5.2
3.98: -4.7
4.28: -3.8
4.58: -3.0
5.08: -2.0
5.58: -1.4
6.58: -0.7
7.58: -0.4
9.58: -0.2

**NC[C@@H]1C=CC1 and Oc1ccccc1, N···H**

1.44: -4.7
1.64: -10.3
1.84: -11.6
2.04: -10.9
2.24: -9.6
2.54: -7.4
2.84: -5.5
3.34: -3.4
3.84: -2.1
4.84: -0.9
5.84: -0.4
7.84: -0.2

**C[C@@H]([SiH3])C(=O)O and NC=O, H···O**

1.28: -4.0
1.48: -15.6
1.68: -18.0
1.88: -16.8
2.08: -14.4
2.38: -10.7
2.68: -7.8
3.18: -4.6
3.68: -2.9
4.68: -1.3
5.68: -0.7
7.68: -0.2

**O=S=O and C=CC=O, S···O**

2.28: -2.7
2.48: -5.6
2.68: -6.3
2.88: -5.9
3.08: -5.1
3.38: -3.9
3.68: -2.9
4.18: -1.8
4.68: -1.1
5.68: -0.5
6.68: -0.3
8.68: -0.1

**OCCBr and c1ccncc1, H···N**

1.48: -2.8
1.68: -7.6
1.88: -8.6
2.08: -8.1
2.28: -7.0
2.58: -5.3
2.88: -3.9
3.38: -2.4
3.88: -1.5
4.88: -0.7
5.88: -0.4
7.88: -0.2

**FC[C@@H]1C=N1 and N#Cc1ccccc1, C···N**

2.96: -3.2
3.16: -4.8
3.36: -5.2
3.56: -4.9
3.76: -4.4
4.06: -3.6
4.36: -2.8
4.86: -1.8
5.36: -1.2
6.36: -0.5
7.36: -0.3
9.36: -0.1